Deprotonation enthalpies of FN1CCOC(S)C1, computed (isolated molecules, 298.15 K, ±0.5 kcal/mol)

ion formed	atom	deprotonation enthalpy (kcal/mol)
FN1CCOC([S-])C1	S	342.3